## Isomers (computed, isolated molecules, 298.15 K)

### C11H13NOS (±1 kJ/mol)

{"isomer": "CC(=O)NC/C=C/c1cccc(S)c1", "delta_h_relative_to_the_lowest_isomer_listed_kj_per_mol": 4}
{"isomer": "CC(=O)NC/C=C\\c1cccc(S)c1", "delta_h_relative_to_the_lowest_isomer_listed_kj_per_mol": 0}

### C9H10O2 (±0.9 kJ/mol)

{"isomer": "C=C/C=C(/OC)C(=O)C#CC", "delta_h_relative_to_the_lowest_isomer_listed_kj_per_mol": 6}
{"isomer": "C=C/C=C(\\OC)C(=O)C#CC", "delta_h_relative_to_the_lowest_isomer_listed_kj_per_mol": 0}

### C9H16O (±0.8 kJ/mol)

{"isomer": "CCC(=O)/C=C\\CC(C)C", "delta_h_relative_to_the_lowest_isomer_listed_kj_per_mol": 8}
{"isomer": "CCC(=O)/C=C/CC(C)C", "delta_h_relative_to_the_lowest_isomer_listed_kj_per_mol": 0}

### C13H20N4O4S (±4 kJ/mol)

{"isomer": "C/C=C(\\n1cnc(OCC)n1)S(=O)(=O)[C@]12CCC[C@H]1CON2", "delta_h_relative_to_the_lowest_isomer_listed_kj_per_mol": 150}
{"isomer": "O=Cc1c[nH]c(OCS(=O)(=O)N[C@H]2CNC[C@H]3CNC[C@@H]32)c1", "delta_h_relative_to_the_lowest_isomer_listed_kj_per_mol": 0}